Effects of one substituent, calculated (isolated molecules, 298.15 K, from a machine-learned potential, ±2 kJ/mol)

**Bond dissociation enthalpy**

substituent: molecule | product | bond dissociation enthalpy (kJ/mol)
cyano: N#CCC(=O)C(=O)CCCl | N#CCC(=O)C(=O)[CH]CCl + [H] | 383
silyl: O=C(C[SiH3])C(=O)CCCl | O=C([CH]CCl)C(=O)C[SiH3] + [H] | 384
methoxymethyl: COCCC(=O)C(=O)CCCl | COCCC(=O)C(=O)[CH]CCl + [H] | 388
acetyl: CC(=O)CC(=O)C(=O)CCCl | CC(=O)CC(=O)C(=O)[CH]CCl + [H] | 385
carboxy: O=C(O)CC(=O)C(=O)CCCl | O=C(O)CC(=O)C(=O)[CH]CCl + [H] | 385
H: CC(=O)C(=O)CCCl | CC(=O)C(=O)[CH]CCl + [H] | 384
amino: NCC(=O)C(=O)CCCl | NCC(=O)C(=O)[CH]CCl + [H] | 383

substituent: molecule | product | bond dissociation enthalpy (kJ/mol)
trifluoromethyl: CC(C)(C)c1ccc2cccc(C(F)(F)F)c2c1 | CC(C)(C)c1[c]cc2cccc(C(F)(F)F)c2c1 + [H] | 467
methoxycarbonyl: COC(=O)c1cccc2ccc(C(C)(C)C)cc12 | COC(=O)c1cccc2c[c]c(C(C)(C)C)cc12 + [H] | 466
carbamoyl: CC(C)(C)c1ccc2cccc(C(N)=O)c2c1 | CC(C)(C)c1[c]cc2cccc(C(N)=O)c2c1 + [H] | 466
fluoro: CC(C)(C)c1ccc2cccc(F)c2c1 | CC(C)(C)c1[c]cc2cccc(F)c2c1 + [H] | 466
aminomethyl: CC(C)(C)c1ccc2cccc(CN)c2c1 | CC(C)(C)c1[c]cc2cccc(CN)c2c1 + [H] | 466
acetoxy: CC(=O)Oc1cccc2ccc(C(C)(C)C)cc12 | CC(=O)Oc1cccc2c[c]c(C(C)(C)C)cc12 + [H] | 466
acetamido: CC(=O)Nc1cccc2ccc(C(C)(C)C)cc12 | CC(=O)Nc1cccc2c[c]c(C(C)(C)C)cc12 + [H] | 467
ethyl: CCc1cccc2ccc(C(C)(C)C)cc12 | CCc1cccc2c[c]c(C(C)(C)C)cc12 + [H] | 466

**Deprotonation enthalpy**

substituent: molecule | product | deprotonation enthalpy (kJ/mol)
bromo: CCC(=O)OCBr | C[CH-]C(=O)OCBr | 1491
dimethylamino: CCC(=O)OCN(C)C | C[CH-]C(=O)OCN(C)C | 1547
phenyl: CCC(=O)OCc1ccccc1 | C[CH-]C(=O)OCc1ccccc1 | 1543
carboxy: CCC(=O)OCC(=O)O | C[CH-]C(=O)OCC(=O)O | 1460
methylthio: CCC(=O)OCSC | C[CH-]C(=O)OCSC | 1529
carbamoyl: CCC(=O)OCC(N)=O | C[CH-]C(=O)OCC(N)=O | 1499
benzyl: CCC(=O)OCCc1ccccc1 | C[CH-]C(=O)OCCc1ccccc1 | 1541
methyl: CCOC(=O)CC | C[CH-]C(=O)OCC | 1563